Enthalpies of homolysis, computed (gas phase, 298.15 K, ±0.5 kcal/mol)

[N-]=[N+]=CC=CCN:

bond: radicals formed; enthalpy of homolysis (kcal/mol)
C-N: [CH2]C=CC=[N+]=[N-] + amino radical ([NH2]); 64.1
C-H: [N-]=[N+]=CC=C[CH]N + hydrogen atom ([H]); 72.4
C-H: [N-]=[N+]=C[C]=CCN + hydrogen atom ([H]); 90.8
C-H: [N-]=[N+]=[C]C=CCN + hydrogen atom ([H]); 92.7
C-C: [CH]=CC=[N+]=[N-] + [CH2]N; 94.6
N-H: [N-]=[N+]=CC=CC[NH] + hydrogen atom ([H]); 100.2
C-C: [CH]=[N+]=[N-] + [CH]=CCN; 102.6
C-H: [N-]=[N+]=CC=[C]CN + hydrogen atom ([H]); 109.5

CC(=O)Nc1cocc1C(=O)O:

C-N: acetyl radical (C[C]=O) + [NH]c1cocc1C(=O)O; 86.1
C-C: methyl radical ([CH3]) + O=[C]Nc1cocc1C(=O)O; 90.4
C-H: [CH2]C(=O)Nc1cocc1C(=O)O + hydrogen atom ([H]); 97.8
N-H: CC(=O)[N]c1cocc1C(=O)O + hydrogen atom ([H]); 98.0
C-O: CC(=O)Nc1cocc1[C]=O + hydroxyl radical ([OH]); 110.7
O-H: CC(=O)Nc1cocc1C([O])=O + hydrogen atom ([H]); 112.7
C-C: CC(=O)Nc1[c]coc1 + O=[C]O; 118.8
C-H: CC(=O)Nc1co[c]c1C(=O)O + hydrogen atom ([H]); 120.5
C-N: CC([NH])=O + O=C(O)c1[c]coc1; 121.7
C-H: CC(=O)Nc1[c]occ1C(=O)O + hydrogen atom ([H]); 122.4

O=CCNC(=O)c1cccc(C=O)c1:

C-C: formyl radical ([CH]=O) + [CH2]NC(=O)c1cccc(C=O)c1; 77.2
C-H: O=C[CH]NC(=O)c1cccc(C=O)c1 + hydrogen atom ([H]); 80.1
C-N: [CH2]C=O + [NH]C(=O)c1cccc(C=O)c1; 88.7
C-H: O=[C]c1cccc(C(=O)NCC=O)c1 + hydrogen atom ([H]); 91.2
C-H: O=[C]CNC(=O)c1cccc(C=O)c1 + hydrogen atom ([H]); 91.9
C-N: [NH]CC=O + O=[C]c1cccc(C=O)c1; 98.0
C-C: O=CCNC(=O)c1c[c]ccc1 + formyl radical ([CH]=O); 98.9
C-C: O=[C]NCC=O + O=Cc1c[c]ccc1; 102.1
N-H: O=CC[N]C(=O)c1cccc(C=O)c1 + hydrogen atom ([H]); 109.0
C-H: O=CCNC(=O)c1[c]ccc(C=O)c1 + hydrogen atom ([H]); 111.3
C-H: O=CCNC(=O)c1[c]c(C=O)ccc1 + hydrogen atom ([H]); 112.0
C-H: O=CCNC(=O)c1c[c]cc(C=O)c1 + hydrogen atom ([H]); 113.1
C-H: O=CCNC(=O)c1cc[c]c(C=O)c1 + hydrogen atom ([H]); 113.6

FC(F)(F)c1cnc(Br)cn1:

C-Br: FC(F)(F)c1cn[c]cn1 + bromine atom ([Br]); 77.0
C-C: F[C](F)F + Brc1cn[c]cn1; 103.7
C-H: FC(F)(F)c1cnc(Br)[c]n1 + hydrogen atom ([H]); 109.6
C-H: FC(F)(F)c1[c]nc(Br)cn1 + hydrogen atom ([H]); 109.7
C-F: fluorine atom ([F]) + F[C](F)c1cnc(Br)cn1; 117.6

c1ccc2c(c1)COC1CCCCC21:

C-H: [CH]1OC2CCCCC2c2ccccc21 + hydrogen atom ([H]); 82.0
C-H: c1ccc2c(c1)COC1CCCC[C]21 + hydrogen atom ([H]); 87.0
C-H: c1ccc2c(c1)CO[C]1CCCCC12 + hydrogen atom ([H]); 96.3
C-H: [CH]1CCC2OCc3ccccc3C2C1 + hydrogen atom ([H]); 99.2
C-H: [CH]1CCC2c3ccccc3COC2C1 + hydrogen atom ([H]); 99.6
C-H: [CH]1CCCC2OCc3ccccc3C12 + hydrogen atom ([H]); 99.7
C-H: [CH]1CCCC2c3ccccc3COC12 + hydrogen atom ([H]); 100.2
C-H: [c]1cccc2c1C1CCCCC1OC2 + hydrogen atom ([H]); 112.3
C-H: [c]1cccc2c1COC1CCCCC21 + hydrogen atom ([H]); 112.3
C-H: [c]1ccc2c(c1)C1CCCCC1OC2 + hydrogen atom ([H]); 112.7
C-H: [c]1ccc2c(c1)COC1CCCCC21 + hydrogen atom ([H]); 112.7

C#Cc1cnc(C(C)=O)nc1:

C-C: C#Cc1cnc([C]=O)nc1 + methyl radical ([CH3]); 86.3
C-C: C#Cc1cn[c]nc1 + acetyl radical (C[C]=O); 91.3
C-H: C#Cc1cnc(C([CH2])=O)nc1 + hydrogen atom ([H]); 95.4
C-H: C#Cc1[c]nc(C(C)=O)nc1 + hydrogen atom ([H]); 107.3
C-H: [C]#Cc1cnc(C(C)=O)nc1 + hydrogen atom ([H]); 132.8
C-C: [C]#C + CC(=O)c1nc[c]cn1; 140.8

NC(=O)C1CCN(N)C(=O)C1:

N-N: NC(=O)C1CC[N]C(=O)C1 + amino radical ([NH2]); 75.0
N-H: [NH]N1CCC(C(N)=O)CC1=O + hydrogen atom ([H]); 83.3
C-C: N[C]=O + NN1CC[CH]CC1=O; 86.1
C-H: NC(=O)C1C[CH]N(N)C(=O)C1 + hydrogen atom ([H]); 91.4
C-H: NC(=O)[C]1CCN(N)C(=O)C1 + hydrogen atom ([H]); 92.4
C-H: NC(=O)C1[CH]C(=O)N(N)CC1 + hydrogen atom ([H]); 94.9
C-N: amino radical ([NH2]) + NN1CCC([C]=O)CC1=O; 99.5
C-H: NC(=O)C1[CH]CN(N)C(=O)C1 + hydrogen atom ([H]); 100.8
N-H: [NH]C(=O)C1CCN(N)C(=O)C1 + hydrogen atom ([H]); 112.4

NC1(F)CCCCCC1:

C-N: amino radical ([NH2]) + F[C]1CCCCCC1; 93.8
C-H: NC1(F)CC[CH]CCC1 + hydrogen atom ([H]); 96.7
C-H: NC1(F)C[CH]CCCC1 + hydrogen atom ([H]); 97.1
C-H: NC1(F)[CH]CCCCC1 + hydrogen atom ([H]); 98.2
N-H: [NH]C1(F)CCCCCC1 + hydrogen atom ([H]); 104.1
C-F: N[C]1CCCCCC1 + fluorine atom ([F]); 116.4